## Vibrations of CC(C)(C)N(C(=O)Nc1c[nH]nn1)[C@H]1CC[C@H](/C=N\O)CCN1, C14H25N7O2 (computed, gas phase, harmonic)

Vibrational wavenumbers, cm⁻¹: 40, 55, 63, 81, 93, 108, 110, 128, 133, 142, 190, 205, 220, 237, 248, 252, 265, 281, 306, 322, 332, 344, 348, 354, 380, 384, 408, 429, 435, 460, 478, 499, 527, 540, 561, 580, 590, 681, 705, 708, 727, 729, 746, 772, 790, 813, 830, 858, 863, 869, 894, 915, 924, 930, 941, 944, 947, 968, 985, 1022, 1030, 1048, 1055, 1062, 1065, 1068, 1086, 1092, 1103, 1145, 1149, 1155, 1198, 1230, 1241, 1249, 1265, 1270, 1276, 1295, 1299, 1310, 1321, 1336, 1346, 1356, 1358, 1373, 1376, 1387, 1392, 1394, 1397, 1405, 1412, 1424, 1479, 1480, 1488, 1491, 1499, 1500, 1505, 1507, 1510, 1514, 1518, 1532, 1542, 1598, 1639, 1682, 1719, 3031, 3036, 3038, 3040, 3042, 3050, 3052, 3065, 3093, 3096, 3101, 3106, 3113, 3114, 3121, 3125, 3148, 3160, 3170, 3171, 3329, 3490, 3612, 3664, 3672
Zero-point energy: 259.5 kcal/mol
Entropy at 298.15 K (vibrations below 60 cm^-1 counted as 60): 633.0 J/(mol K)
Rotational constants (GHz): 0.283, 0.256, 0.151